## Heats of reaction, calculated (isolated molecules, 298.15 K, from a machine-learned potential, ±3 kJ/mol)

reaction: heat of reaction (kJ/mol) | ΔG (kJ/mol) | log10 K
OCc1cnc2cncnc2c1 + nitric acid, O[N+](=O)[O-] → O=[N+]([O-])c1ncnc2cc(CO)cnc12 + water, O: -98 | -94 | 16.5
OCc1cnc2cncnc2c1 + chlorine, ClCl → OCc1cnc2cncnc2c1Cl + hydrogen chloride, Cl: -116 | -112 | 19.7
COOc1ccc(OC(C)=O)cc1 + hydrogen, [H][H] → CC(=O)Oc1ccc(O)cc1 + methanol, CO: -295 | -309 | 54.2
COOc1ccc(OC(C)=O)cc1 + methane, C → ethane, CC + COOc1ccc(OC=O)cc1: 42 | 42 | -7.3
Oc1ccc(-c2ccccc2)[nH]1 + nitric acid, O[N+](=O)[O-] → O=[N+]([O-])c1ccc(-c2ccc(O)[nH]2)cc1 + water, O: -132 | -126 | 22.1
Oc1ccc(-c2ccccc2)[nH]1 + chlorine, ClCl → Oc1cc(Cl)c(-c2ccccc2)[nH]1 + hydrogen chloride, Cl: -114 | -111 | 19.5
NC1CCCCC(C=CC#Cc2nnsn2)C1 + water, O → NC1CCCCC(C(O)CC#Cc2nnsn2)C1: -27 | 19 | -3.4
NC1CCCCC(C=CC#Cc2nnsn2)C1 + hydrogen chloride, Cl → NC1CCCCC(CC(Cl)C#Cc2nnsn2)C1: -28 | 17 | -3.0
OCCC1CCC2CCCCC2C1 → C=CC1CCC2CCCCC2C1 + water, O: 33 | -15 | 2.5
OCCC1CCC2CCCCC2C1 + chlorine, ClCl → OC(Cl)CC1CCC2CCCCC2C1 + hydrogen chloride, Cl: -148 | -144 | 25.2
CCCSSCCN + chlorine, ClCl → CCC(Cl)SSCCN + hydrogen chloride, Cl: -118 | -114 | 19.9
CCCSSCCN + methane, C → propane, CCC + CSSCCN: 17 | 9 | -1.5
CN(Cc1cccs1)[N+](=O)[O-] + chlorine, ClCl → CN(C(Cl)c1cccs1)[N+](=O)[O-] + hydrogen chloride, Cl: -120 | -118 | 20.6
CN(Cc1cccs1)[N+](=O)[O-] + chlorine, ClCl → CN(Cc1ccc(Cl)s1)[N+](=O)[O-] + hydrogen chloride, Cl: -105 | -103 | 18.0
CS(=O)(=O)C12CCCCC1OCN2 + chlorine, ClCl → CS(=O)(=O)C12CCCCC1(Cl)OCN2 + hydrogen chloride, Cl: -130 | -125 | 21.8
CS(=O)(=O)C12CCCCC1OCN2 + chlorine, ClCl → CS(=O)(=O)C12CCCCC1OC(Cl)N2 + hydrogen chloride, Cl: -144 | -142 | 24.9
COC(=O)CNC(=O)C(N)C1CO1 + methane, C → CCNC(=O)C(N)C1CO1 + methyl formate, COC=O: 35 | 26 | -4.6
COC(=O)CNC(=O)C(N)C1CO1 + chlorine, ClCl → COC(=O)C(Cl)NC(=O)C(N)C1CO1 + hydrogen chloride, Cl: -111 | -109 | 19.1
CC(Oc1ccccc1)c1n[nH]nc1F + chlorine, ClCl → CC(Oc1cccc(Cl)c1)c1n[nH]nc1F + hydrogen chloride, Cl: -124 | -121 | 21.2
CC(Oc1ccccc1)c1n[nH]nc1F + chlorine, ClCl → CC(Cl)(Oc1ccccc1)c1n[nH]nc1F + hydrogen chloride, Cl: -120 | -116 | 20.3